## Computed enthalpies of isomers (isolated molecules, 298.15 K)

### C12H18O (±0.6 kcal/mol)

isomer,relative enthalpy (kcal/mol)
C=C[C@H](C#CC)OC/C=C/C(C)C,75.8
C#CC[C@H](/C=C/C(C)(C)C)OC=C,70.0
C=CO[C@H](/C=C/C(=C)C)C1CCC1,60.2
C=C[C@H](C=O)C[C@@H](C=C)C1CCC1,52.3
C(#C[C@H]1CCCO1)C1CCCCC1,42.8
CC(C)[C@H](CCO)c1ccccc1,0.0

### C7H10BNO3S2 (±0.2 kcal/mol)

isomer,relative enthalpy (kcal/mol)
OB(O)[C@H]1OCC[C@@H]1Sc1cnsc1,0.8
OB(O)[C@H]1OCC[C@H]1Sc1cnsc1,0.0

### C12H21F2NO3 (±0.3 kcal/mol)

isomer,relative enthalpy (kcal/mol)
CN(CF)C(O)(O)C[C@]12CC[C@@H](F)COC[C@@H]1C2,4.1
CN(CF)C(O)(O)C[C@]12CC[C@H](F)COC[C@@H]1C2,2.4
CN(CF)C(O)(O)C[C@]12CC[C@H](F)COC[C@H]1C2,1.5
CN(CF)C(O)(O)C[C@]12CC[C@@H](F)COC[C@H]1C2,0.0

### C14H17N3O (±0.3 kcal/mol)

isomer,relative enthalpy (kcal/mol)
CNc1c(C(C)C)cc(/C=N\O)c2ccncc12,2.1
CNc1c(C(C)C)cc(/C=N/O)c2ccncc12,0.0

### C14H19BrN2O (±0.3 kcal/mol)

isomer,relative enthalpy (kcal/mol)
CC(C)(C)[C@H]1CCC[C@H]1C(=O)c1ccnc(Br)n1,3.4
CC(C)(C)[C@H]1CCC[C@@H]1C(=O)c1ccnc(Br)n1,0.0

### C10H20N2O3S (±0.3 kcal/mol)

isomer,relative enthalpy (kcal/mol)
CC(=O)N[C@H]1CC[C@H]([C@H](C)CS(N)(=O)=O)C1,0.3
CC(=O)N[C@H]1CC[C@H]([C@@H](C)CS(N)(=O)=O)C1,0.2
CC(=O)N[C@H]1CC[C@@H]([C@H](C)CS(N)(=O)=O)C1,0.0

### C8H10O2 (±0.2 kcal/mol)

isomer,relative enthalpy (kcal/mol)
CC#CCOC(=O)/C=C\C,1.9
CC#CCOC(=O)/C=C/C,0.0

### C5H6F2N4O (±0.2 kcal/mol)

isomer,relative enthalpy (kcal/mol)
O/N=C\Nc1cc(C(F)F)n[nH]1,0.3
O/N=C/Nc1cc(C(F)F)n[nH]1,0.0